Conformers, computed (gas phase, atoms numbered as in the SMILES, hydrogens last, machine-learned potential, ±0.004 eV)

**NC[C@H]1C[C@H](O)CO1**

conformer: shape | relative energy (eV)
1: H9-N1-C2-C3 -65°; N1-C2-C3-C4 -57°; C4-C5-O6-H17 -170° | 0.000
2: H9-N1-C2-C3 54°; N1-C2-C3-C4 -176°; C4-C5-O6-H17 -171° | 0.025
3: H9-N1-C2-C3 65°; N1-C2-C3-C4 -63°; C4-C5-O6-H17 -69° | 0.032
4: H9-N1-C2-C3 67°; N1-C2-C3-C4 -58°; C4-C5-O6-H17 68° | 0.037
5: H9-N1-C2-C3 -171°; N1-C2-C3-C4 67°; C4-C5-O6-H17 64° | 0.064

**NC[C@H]1C[C@H](S)CO1**

1: H9-N1-C2-C3 -69°; N1-C2-C3-C4 -55°; C4-C5-S6-H17 -57° | 0.000
2: H9-N1-C2-C3 -70°; N1-C2-C3-C4 -62°; C4-C5-S6-H17 -69° | 0.017
3: H9-N1-C2-C3 177°; N1-C2-C3-C4 178°; C4-C5-S6-H17 -68° | 0.043
4: H9-N1-C2-C3 52°; N1-C2-C3-C4 -178°; C4-C5-S6-H17 -69° | 0.044
5: H9-N1-C2-C3 -66°; N1-C2-C3-C4 -60°; C4-C5-S6-H17 -170° | 0.050

**NC[C@H]1C[C@@H](S)CO1**

1: H9-N1-C2-C3 -68°; N1-C2-C3-C4 -62°; C4-C5-S6-H17 56° | 0.000
2: H9-N1-C2-C3 -68°; N1-C2-C3-C4 -61°; C4-C5-S6-H17 -174° | 0.019
3: H9-N1-C2-C3 51°; N1-C2-C3-C4 -177°; C4-C5-S6-H17 56° | 0.031
4: H9-N1-C2-C3 52°; N1-C2-C3-C4 -177°; C4-C5-S6-H17 -176° | 0.033
5: H9-N1-C2-C3 68°; N1-C2-C3-C4 -61°; C4-C5-S6-H17 59° | 0.048

**NC[C@H]1C[C@H]([N+](=O)[O-])CO1**

1: H11-N1-C2-C3 170°; N1-C2-C3-C4 -62°; C4-C5-N6-O7 -5° | 0.000
2: H11-N1-C2-C3 172°; N1-C2-C3-C4 -56°; C4-C5-N6-O7 130° | 0.025
3: H11-N1-C2-C3 -64°; N1-C2-C3-C4 -177°; C4-C5-N6-O7 -38° | 0.034
4: H11-N1-C2-C3 72°; N1-C2-C3-C4 63°; C4-C5-N6-O7 143° | 0.064
5: H11-N1-C2-C3 -59°; N1-C2-C3-C4 66°; C4-C5-N6-O7 -35° | 0.085